## Bond dissociation enthalpy by substituent, computed (isolated molecules, 298.15 K, from a machine-learned potential, ±0.5 kcal/mol)

substituent     molecule                           product                                     bond dissociation enthalpy (kcal/mol)
ethyl           CCCN(C=O)CCOC                      CCCN([CH]COC)C=O + [H]                      93.6
chloromethyl    COCCN(C=O)CCCl                     COC[CH]N(C=O)CCCl + [H]                     93.8
H               COCCN(C)C=O                        COC[CH]N(C)C=O + [H]                        93.8
4-fluorophenyl  COCCN(C=O)Cc1ccc(F)cc1             COC[CH]N(C=O)Cc1ccc(F)cc1 + [H]             94.4
4-nitrophenyl   COCCN(C=O)Cc1ccc([N+](=O)[O-])cc1  COC[CH]N(C=O)Cc1ccc([N+](=O)[O-])cc1 + [H]  94.4
hydroxy         COCCN(C=O)CO                       COC[CH]N(C=O)CO + [H]                       94.9
4-methylphenyl  COCCN(C=O)Cc1ccc(C)cc1             COC[CH]N(C=O)Cc1ccc(C)cc1 + [H]             94.9
acetamido       COCCN(C=O)CNC(C)=O                 COC[CH]N(C=O)CNC(C)=O + [H]                 95.8
aminomethyl     COCCN(C=O)CCN                      COC[CH]N(C=O)CCN + [H]                      96.0

substituent      molecule                    product                             bond dissociation enthalpy (kcal/mol)
methylthio       CCc1ccc(SC)[nH]1            CCc1[c]cc(SC)[nH]1 + [H]            116.8
amino            CCc1ccc(N)[nH]1             CCc1[c]cc(N)[nH]1 + [H]             118.8
tert-butyl       CCc1ccc(C(C)(C)C)[nH]1      CCc1[c]cc(C(C)(C)C)[nH]1 + [H]      119.0
methoxy          CCc1ccc(OC)[nH]1            CCc1[c]cc(OC)[nH]1 + [H]            119.1
aminomethyl      CCc1ccc(CN)[nH]1            CCc1[c]cc(CN)[nH]1 + [H]            119.1
isopropyl        CCc1ccc(C(C)C)[nH]1         CCc1[c]cc(C(C)C)[nH]1 + [H]         119.1
mercapto         CCc1ccc(S)[nH]1             CCc1[c]cc(S)[nH]1 + [H]             119.1
methyl           CCc1ccc(C)[nH]1             CCc1[c]cc(C)[nH]1 + [H]             119.1
phenyl           CCc1ccc(-c2ccccc2)[nH]1     CCc1[c]cc(-c2ccccc2)[nH]1 + [H]     119.2
H                CCc1ccc[nH]1                CCc1[c]cc[nH]1 + [H]                119.2
carbamoyl        CCc1ccc(C(N)=O)[nH]1        CCc1[c]cc(C(N)=O)[nH]1 + [H]        119.2
bromo            CCc1ccc(Br)[nH]1            CCc1[c]cc(Br)[nH]1 + [H]            119.2
methoxycarbonyl  CCc1ccc(C(=O)OC)[nH]1       CCc1[c]cc(C(=O)OC)[nH]1 + [H]       119.3
acetyl           CCc1ccc(C(C)=O)[nH]1        CCc1[c]cc(C(C)=O)[nH]1 + [H]        119.3
vinyl            C=Cc1ccc(CC)[nH]1           C=Cc1c[c]c(CC)[nH]1 + [H]           119.4
methylsulfonyl   CCc1ccc(S(C)(=O)=O)[nH]1    CCc1[c]cc(S(C)(=O)=O)[nH]1 + [H]    119.5
carboxy          CCc1ccc(C(=O)O)[nH]1        CCc1[c]cc(C(=O)O)[nH]1 + [H]        119.5
nitro            CCc1ccc([N+](=O)[O-])[nH]1  CCc1[c]cc([N+](=O)[O-])[nH]1 + [H]  119.9
trifluoromethyl  CCc1ccc(C(F)(F)F)[nH]1      CCc1[c]cc(C(F)(F)F)[nH]1 + [H]      119.9
cyano            CCc1ccc(C#N)[nH]1           CCc1[c]cc(C#N)[nH]1 + [H]           120.0

substituent      molecule              product                       bond dissociation enthalpy (kcal/mol)
phenyl           OCc1ccncc1-c1ccccc1   OCc1c[c]ncc1-c1ccccc1 + [H]   107.5
methoxy          COc1cnccc1CO          COc1cn[c]cc1CO + [H]          107.5
hydroxymethyl    OCc1ccncc1CO          OCc1c[c]ncc1CO + [H]          107.5
tert-butyl       CC(C)(C)c1cnccc1CO    CC(C)(C)c1cn[c]cc1CO + [H]    107.5
ethyl            CCc1cnccc1CO          CCc1cn[c]cc1CO + [H]          107.6
benzyl           OCc1ccncc1Cc1ccccc1   OCc1c[c]ncc1Cc1ccccc1 + [H]   107.6
methoxycarbonyl  COC(=O)c1cnccc1CO     COC(=O)c1cn[c]cc1CO + [H]     107.7
carboxy          O=C(O)c1cnccc1CO      O=C(O)c1cn[c]cc1CO + [H]      107.7
acetyl           CC(=O)c1cnccc1CO      CC(=O)c1cn[c]cc1CO + [H]      107.7
formyl           O=Cc1cnccc1CO         O=Cc1cn[c]cc1CO + [H]         107.8
carbamoyl        NC(=O)c1cnccc1CO      NC(=O)c1cn[c]cc1CO + [H]      107.8
trifluoromethyl  OCc1ccncc1C(F)(F)F    OCc1c[c]ncc1C(F)(F)F + [H]    107.8
methylsulfonyl   CS(=O)(=O)c1cnccc1CO  CS(=O)(=O)c1cn[c]cc1CO + [H]  107.9
methylthio       CSc1cnccc1CO          CSc1cn[c]cc1CO + [H]          107.9
mercapto         OCc1ccncc1S           OCc1c[c]ncc1S + [H]           107.9
cyano            N#Cc1cnccc1CO         N#Cc1cn[c]cc1CO + [H]         108.0
acetamido        CC(=O)Nc1cnccc1CO     CC(=O)Nc1cn[c]cc1CO + [H]     108.1
amino            Nc1cnccc1CO           Nc1cn[c]cc1CO + [H]           108.3
hydroxy          OCc1ccncc1O           OCc1c[c]ncc1O + [H]           108.3
acetoxy          CC(=O)Oc1cnccc1CO     CC(=O)Oc1cn[c]cc1CO + [H]     108.4